**Electron affinities of radicals (computed, isolated molecules, 298.15 K, ±0.4 kcal/mol)**

radical	anion	electron affinity (kcal/mol)
C#C[CH]C#N	C#C[CH-]C#N	48.1
[C]#CC(C)(C)C	[C-]#CC(C)(C)C	66.8
[C]#CCC#C	[C-]#CCC#C	70.7
C#CC([NH])=O	C#CC([NH-])=O	73.9
[C]#CC1CO1	[C-]#CC1CO1	75.3
[C]#CCC#N	[C-]#CCC#N	80.1
[C]#CC(N)=O	[C-]#CC(N)=O	83.6
[C]#CC(F)F	[C-]#CC(F)F	85.4
C#CC([O])=O	C#CC(=O)[O-]	88.5
[C]#CC(=O)O	[C-]#CC(=O)O	90.9
[C]#CC(F)(F)F	[C-]#CC(F)(F)F	92.3